Computed positions (Å), displacements from the relaxed shape (Å), forces (eV/Å, ±0.009) and work on the way back, half of force times distance (eV), distorted molecules. Atoms in the order of the SMILES, hydrogens last

# C#C/C=C/C(=O)OCC#N

15
positions, displacements, forces, work
C -2.603 -3.356 -1.751 -0.063 -0.110 -0.019 8.063 14.106 2.507 1.054
C -1.946 -2.213 -1.541 0.000 0.000 0.000 -4.241 -7.414 -1.337 0.000
C -1.256 -0.988 -1.345 0.000 0.000 0.000 -0.189 -0.191 -0.146 0.000
C -0.504 -0.730 -0.266 0.000 0.000 0.000 0.093 0.001 0.136 0.000
C 0.172 0.574 -0.156 0.000 0.000 0.000 -0.023 -0.029 0.016 0.000
O 0.122 1.475 -0.953 0.000 0.000 0.000 -0.002 0.028 -0.038 0.000
O 0.884 0.647 0.992 0.000 0.000 0.000 0.008 -0.016 0.005 0.000
C 1.562 1.891 1.152 0.000 0.000 0.000 -0.020 0.007 0.019 0.000
C 2.296 1.830 2.415 0.000 0.000 0.000 -0.020 0.002 -0.053 0.000
N 2.890 1.816 3.404 0.000 0.000 0.000 0.023 -0.002 0.048 0.000
H -3.061 -4.158 -1.892 0.000 0.000 0.000 -3.698 -6.491 -1.126 0.000
H -1.347 -0.225 -2.109 0.000 0.000 0.000 -0.012 -0.007 -0.019 0.000
H -0.370 -1.444 0.532 0.000 0.000 0.000 -0.001 0.008 -0.004 0.000
H 0.849 2.713 1.173 0.000 0.000 0.000 0.010 -0.005 -0.003 0.000
H 2.252 2.057 0.326 0.000 0.000 0.000 0.007 0.003 -0.008 0.000

Sum of the work: 1.054 eV. Energy above the relaxed shape: 1.071 eV

# CC(=O)CSSCc1ccc(C#N)cc1

26
positions, displacements, forces, work
C 2.944 -1.357 2.011 0.002 0.022 0.058 1.137 0.042 -7.415 0.213
C 1.989 -0.285 1.342 -0.038 0.106 0.059 3.493 -7.425 -4.433 0.591
O 1.459 0.531 1.919 -0.057 0.003 0.036 -3.086 5.416 3.926 -0.167
C 1.678 -0.509 -0.167 -0.068 0.066 0.029 8.550 -9.249 2.848 0.555
S 0.912 -2.266 -0.557 -0.192 -0.038 0.046 2.051 1.320 0.000 0.222
S -0.381 -2.592 0.902 -0.036 -0.056 0.117 -1.251 0.706 -0.972 0.054
C -1.858 -1.828 -0.004 -0.020 -0.016 -0.021 1.029 1.530 0.108 0.024
C -1.732 -0.338 -0.373 -0.075 0.036 -0.021 1.275 -2.585 -3.051 0.062
C -1.530 -0.039 -1.766 -0.009 -0.028 -0.075 0.959 3.587 2.528 0.149
C -1.134 1.438 -2.017 0.143 0.129 0.027 -2.716 -8.049 -1.639 0.735
C -1.207 2.318 -1.043 -0.039 0.038 0.005 0.824 0.664 0.323 0.003
C -0.993 3.625 -1.458 -0.089 -0.018 -0.050 -0.156 -0.635 1.277 0.019
N -0.710 4.707 -1.632 -0.020 -0.034 0.072 0.600 3.155 -0.890 0.092
C -1.271 1.906 0.257 0.036 -0.021 -0.040 -1.077 1.136 3.687 0.105
C -1.552 0.612 0.602 -0.002 0.006 -0.034 -0.182 0.057 -0.272 -0.005
H 2.524 -2.271 2.169 0.110 0.050 0.074 -1.962 -2.272 0.540 0.145
H 3.854 -1.745 1.260 0.040 -0.159 -0.073 -2.073 1.668 1.894 0.243
H 3.245 -0.962 2.843 0.000 0.024 -0.076 2.194 2.090 4.727 0.155
H 2.647 -0.599 -0.821 -0.035 -0.086 -0.063 -1.683 0.361 1.325 0.028
H 1.114 0.114 -0.482 0.049 -0.088 0.050 -7.177 7.910 -4.011 0.624
H -2.179 -2.383 -0.867 -0.072 0.030 -0.018 0.125 -0.570 -0.029 0.013
H -2.499 -1.886 0.800 0.105 0.051 0.016 -2.195 -0.384 1.413 0.114
H -1.652 -0.787 -2.552 -0.057 -0.019 -0.093 0.236 0.444 0.241 0.022
H -1.174 1.584 -3.044 -0.007 -0.007 0.037 0.540 1.245 -1.595 0.036
H -1.284 2.631 1.109 -0.079 -0.049 0.046 0.307 -0.451 -1.126 0.027
H -1.709 0.279 1.606 -0.088 -0.048 -0.072 0.239 0.287 0.596 0.039

Sum of the work: 4.097 eV. Energy above the relaxed shape: 3.997 eV